Bonds broken and formed, computed (gas phase, 298.15 K, bond dissociation enthalpies in kJ/mol, from a machine-learned potential, ±2 kJ/mol):

FC(F)(F)c1ccc(C(F)(F)F)o1 + methane (C) -> CC(F)(F)F + 2-trifluoromethylfuran (FC(F)(F)c1ccco1); broken C-C in FC(F)(F)c1ccc(C(F)(F)F)o1 479.2, C-H in methane (C) 438.0; formed C-C in CC(F)(F)F 430.4, C-H in 2-trifluoromethylfuran (FC(F)(F)c1ccco1) 504.7; ΔH 917.2 - 935.1 = -17.9 kJ/mol